Computed electron affinities of radicals (isolated molecules, 298.15 K, ±3 kJ/mol)

radical	anion	electron affinity (kJ/mol)
[CH2]C(=O)c1cc(C(C)(C)C)cc(C(N)=O)n1	[CH2-]C(=O)c1cc(C(C)(C)C)cc(C(N)=O)n1	225.0
CC(=O)c1cc(C(C)(C)C)cc(C([NH])=O)n1	CC(=O)c1cc(C(C)(C)C)cc(C([NH-])=O)n1	309.1
[CH2]C(=O)c1cc(C(C)C)cc(C(C)(C)C)n1	[CH2-]C(=O)c1cc(C(C)C)cc(C(C)(C)C)n1	197.6
[CH2]C(=O)c1cc(C)nc(CO)c1	[CH2-]C(=O)c1cc(C)nc(CO)c1	239.6
CC(=O)c1cc(C)nc(C[O])c1	CC(=O)c1cc(C)nc(C[O-])c1	233.2
[CH2]C(=O)c1cc(C2CC2)cc(-c2ccccc2)n1	[CH2-]C(=O)c1cc(C2CC2)cc(-c2ccccc2)n1	202.1
[CH2]C(=O)c1cc(C=O)cc(N)n1	[CH2-]C(=O)c1cc(C=O)cc(N)n1	216.7
CC(=O)c1cc(C=O)cc([NH])n1	CC(=O)c1cc(C=O)cc([NH-])n1	267.9
[CH2]C(=O)c1cc(CO)nc(-c2ccccc2)c1	[CH2-]C(=O)c1cc(CO)nc(-c2ccccc2)c1	248.4
CC(=O)c1cc(C[O])nc(-c2ccccc2)c1	CC(=O)c1cc(C[O-])nc(-c2ccccc2)c1	243.3
[CH2]C(=O)c1cc(F)nc(C(C)C)c1	[CH2-]C(=O)c1cc(F)nc(C(C)C)c1	241.8